Bonds broken and formed (calculated, gas phase, 298.15 K, bond dissociation enthalpies in kJ/mol, ±2 kJ/mol)

COC(=O)C[SiH3] + methane, C → COC(=O)C(C)[SiH3] + hydrogen, [H][H]
Broken: C-H in COC(=O)C[SiH3] 402.3, C-H in methane, C 438.0
Formed: C-C in COC(=O)C(C)[SiH3] 350.1, H-H in hydrogen, [H][H] 435.4
ΔH = 840.3 - 785.5 = 54.8 kJ/mol

COC(=O)Cc1ccc(C#N)cc1 + chlorine, ClCl → COC(=O)Cc1ccc(C#N)c(Cl)c1 + hydrogen chloride, Cl
Broken: C-H in COC(=O)Cc1ccc(C#N)cc1 479.1, Cl-Cl in chlorine, ClCl 242.0
Formed: C-Cl in COC(=O)Cc1ccc(C#N)c(Cl)c1 403.9, H-Cl in hydrogen chloride, Cl 431.1
ΔH = 721.1 - 835.0 = -113.9 kJ/mol

COC(=O)Cc1ccc(Cl)cc1 + hydrogen bromide, Br → bromomethane, CBr + O=C(O)Cc1ccc(Cl)cc1
Broken: C-O in COC(=O)Cc1ccc(Cl)cc1 367.1, Br-H in hydrogen bromide, Br 364.7
Formed: C-Br in bromomethane, CBr 293.5, O-H in O=C(O)Cc1ccc(Cl)cc1 457.5
ΔH = 731.8 - 751.0 = -19.2 kJ/mol

COCC(=O)C(=O)O + hydrogen chloride, Cl → COCC(=O)Cl + formic acid, O=CO
Broken: C-C in COCC(=O)C(=O)O 332.4, Cl-H in hydrogen chloride, Cl 431.1
Formed: C-Cl in COCC(=O)Cl 351.4, C-H in formic acid, O=CO 411.6
ΔH = 763.5 - 763.0 = 0.5 kJ/mol

COCCC(=O)C(F)(F)F + chloromethane, CCl → CC(=O)C(F)(F)F + COCCCl
Broken: C-C in COCCC(=O)C(F)(F)F 372.5, C-Cl in chloromethane, CCl 349.7
Formed: C-C in CC(=O)C(F)(F)F 373.8, C-Cl in COCCCl 354.7
ΔH = 722.2 - 728.5 = -6.3 kJ/mol

COCCC(=O)c1ccc(C#N)cc1 + hydrogen, [H][H] → COCCC=O + benzonitrile, N#Cc1ccccc1
Broken: C-C in COCCC(=O)c1ccc(C#N)cc1 409.4, H-H in hydrogen, [H][H] 435.4
Formed: C-H in COCCC=O 374.8, C-H in benzonitrile, N#Cc1ccccc1 473.4
ΔH = 844.8 - 848.2 = -3.4 kJ/mol

COCCC=O + chlorine, ClCl → hydrogen chloride, Cl + COC(Cl)CC=O
Broken: H-C in COCCC=O 396.8, Cl-Cl in chlorine, ClCl 242.0
Formed: H-Cl in hydrogen chloride, Cl 431.1, C-Cl in COC(Cl)CC=O 349.4
ΔH = 638.8 - 780.5 = -141.7 kJ/mol